Calculated electron affinities of radicals (isolated molecules, 298.15 K, from a machine-learned potential, ±2 kJ/mol)

radical	anion	electron affinity (kJ/mol)
O=C(O)[CH]C(=S)CC1CCC1	O=C(O)[CH-]C(=S)CC1CCC1	287
O=C(O)[CH]C(=S)CBr	O=C(O)[CH-]C(=S)CBr	309
[O]C(=O)CC(=S)CC1CCC1	O=C([O-])CC(=S)CC1CCC1	383
[O]C(=O)CC(=S)CBr	O=C([O-])CC(=S)CBr	402